# Electron affinities of radicals, calculated (gas phase, 298.15 K, ±0.4 kcal/mol)

| radical | anion | electron affinity (kcal/mol) |
| --- | --- | --- |
| CCO[O] | CCO[O-] | 27.3 |
| CCCO[O] | CCCO[O-] | 28.8 |